**Calculated reaction enthalpies from bond strengths (isolated molecules, 298.15 K, bond dissociation enthalpies in kcal/mol, ±0.6 kcal/mol)**

COCCC(CC(=O)O)C(=O)O + Cl (hydrogen chloride) -> COCCC(Cl)C(=O)O + CC(=O)O (acetic acid)
Broken: C-C in COCCC(CC(=O)O)C(=O)O 78.7, Cl-H in Cl (hydrogen chloride) 103.0
Formed: C-Cl in COCCC(Cl)C(=O)O 75.3, C-H in CC(=O)O (acetic acid) 98.6
ΔH = 181.7 - 173.9 = 7.8 kcal/mol